Geometry and vibrations of C=C/C=C(/CCO)C(N)=O, C7H11NO2 (computed, isolated molecules, Å, at the energy minimum):

21
C=C/C=C(/CCO)C(N)=O C7H11NO2
H 0.6369 0.5619 -2.4998
H 0.1106 -1.7888 -1.7478
C -1.9088 -2.3397 -1.6699
C 1.3638 0.3358 -0.5896
C -0.9810 -0.4715 -0.3886
H -1.3248 1.5885 1.1309
C -0.8640 -1.5741 -1.3295
H -1.7991 -3.1659 -2.3562
H -1.9504 -0.3683 0.0902
O 2.3608 0.2581 0.1157
O 1.6026 1.0357 2.6657
H 0.2440 2.3440 0.8467
C 0.2147 0.9465 2.4689
H -0.2429 1.5980 3.2130
H -2.8940 -2.1556 -1.2622
C -0.0164 0.3903 -0.0141
H 2.3629 0.4325 -2.3554
H -0.1509 -0.0718 2.6464
H 2.0367 0.6430 1.8938
C -0.2510 1.3996 1.0797
N 1.4503 0.4017 -1.9378

Harmonic vibrations (cm^-1): 38, 51, 107, 153, 186, 206, 231, 262, 291, 323, 358, 445, 471, 547, 607, 640, 665, 697, 741, 798, 869, 918, 936, 946, 975, 1028, 1082, 1105, 1116, 1138, 1206, 1242, 1256, 1316, 1332, 1350, 1395, 1429, 1465, 1476, 1488, 1519, 1623, 1634, 1688, 1732, 2990, 3039, 3083, 3093, 3136, 3149, 3183, 3246, 3600, 3660, 3744
Zero-point energy: 110.1 kcal/mol
Entropy at 298.15 K (vibrations below 60 cm^-1 counted as 60): 429.9 J/(mol K)
Rotational constants (GHz): 1.914, 0.865, 0.672